# Heats of reaction (calculated, isolated molecules, 298.15 K, from a machine-learned potential, ±0.8 kcal/mol)

reaction: type; ΔH (kcal/mol)
- CC(C)(C)c1ccc(N=[N+]=[N-])o1 + chlorine (ClCl) -> CC(C)(C)c1oc(N=[N+]=[N-])cc1Cl + hydrogen chloride (Cl): chlorination of the aromatic ring; -24.6
- CC(C)(C)c1ccc(S(C)(=O)=O)o1 + chlorine (ClCl) -> CC(C)(CCl)c1ccc(S(C)(=O)=O)o1 + hydrogen chloride (Cl): chlorination of a saturated carbon; -28.4
- 2-tert-butylfuran (CC(C)(C)c1ccco1) + methane (C) -> ethane (CC) + 2-isopropylfuran (CC(C)c1ccco1): exchange of groups with methane; 5.4